Relaxed molecules, calculated positions (Å). Atoms in no particular order

atom x y z
N1 0.495 0.098 1.666
C2 0.297 -0.318 0.331
O3 0.728 -1.323 -0.164
H4 -0.055 1.670 -0.390
O5 0.072 0.653 -2.601
H6 -1.530 0.777 0.091
N7 -0.755 0.277 -1.789
O8 -1.722 -0.430 -2.017
N9 1.823 -1.390 2.954
C10 -0.556 0.707 -0.383
N11 1.202 -0.721 2.305

Bonds of each atom but hydrogen, with their lengths:
N1: C2 1.412, N11 1.257
C2: N1 1.412, O3 1.200, C10 1.513
O3: C2 1.200
O5: N7 1.218
N7: O5 1.218, O8 1.219, C10 1.484
O8: N7 1.219
N9: N11 1.120
C10: C2 1.513, H4 1.086, H6 1.085, N7 1.484
N11: N1 1.257, N9 1.120

Double bonds: N1=N11, C2=O3, O5=N7, N9=N11

SMILES: [N-]=[N+]=NC(=O)C[N+](=O)[O-]

Atoms in the order of the SMILES: N9, N11, N1, C2, O3, C10, N7, O5, O8


atom x y z
C1 -0.182 -0.965 0.373
H2 -2.160 -0.757 1.144
C3 -1.319 1.212 1.123
H4 0.093 -0.302 -2.125
H5 0.157 -1.285 1.360
H6 -0.621 1.159 1.969
O7 2.740 -1.308 -1.454
H8 -0.373 -1.876 -0.204
C9 0.959 -0.191 -0.290
C10 2.166 -1.094 -0.415
H11 2.509 -1.560 0.527
H12 -0.488 1.741 -0.564
H13 -1.974 -0.066 -0.454
N14 0.535 0.403 -1.546
C15 -1.484 -0.174 0.515
H16 -2.277 1.548 1.521
O17 -0.885 2.190 0.198
H18 1.349 0.711 -2.066
H19 1.255 0.619 0.388

Bonds of each atom but hydrogen, with their lengths:
C1: H5 1.092, H8 1.095, C9 1.530, C15 1.530
C3: H6 1.098, C15 1.522, H16 1.090, O17 1.414
O7: C10 1.206
C9: C1 1.530, C10 1.513, N14 1.453, H19 1.097
C10: O7 1.206, C9 1.513, H11 1.106
N14: H4 1.014, C9 1.453, H18 1.014
C15: C1 1.530, H2 1.092, C3 1.522, H13 1.091
O17: C3 1.414, H12 0.969

Double bond: O7=C10

C9 [C@H]: H19, C10, C1 anticlockwise seen from N14

SMILES: N[C@H](C=O)CCCO

Atoms in the order of the SMILES: N14, C9, C10, O7, C1, C15, C3, O17


atom x y z
H1 0.982 -0.504 -2.657
C2 0.455 0.076 -1.913
C3 0.747 -1.579 2.085
C4 0.377 1.411 -1.979
H5 0.606 -2.078 3.041
H6 0.848 1.954 -2.787
H7 -1.319 -0.834 -1.087
O8 -1.811 -1.433 1.661
H9 0.773 -2.321 1.292
S10 -0.680 -0.517 1.866
N11 -0.220 0.173 0.403
H12 -0.523 3.197 -1.027
C13 -0.300 2.148 -0.926
H14 -0.944 2.021 1.112
C15 -0.273 -0.648 -0.813
C16 -0.553 1.521 0.237
H17 1.649 -0.972 2.096
H18 0.186 -1.611 -0.605

Bonds of each atom but hydrogen, with their lengths:
C2: H1 1.081, C4 1.339, C15 1.505
C3: H5 1.088, H9 1.086, S10 1.792, H17 1.087
C4: C2 1.339, H6 1.081, C13 1.453
O8: S10 1.470
S10: C3 1.792, O8 1.470, N11 1.682
N11: S10 1.682, C15 1.468, C16 1.398
C13: C4 1.453, H12 1.077, C16 1.345
C15: C2 1.505, H7 1.097, N11 1.468, H18 1.087
C16: N11 1.398, C13 1.345, H14 1.081

Double bonds: C2=C4, O8=S10, C13=C16

SMILES: C[S@](=O)N1C=CC=CC1

Atoms in the order of the SMILES: C3, S10, O8, N11, C16, C13, C4, C2, C15


atom x y z
H1 0.065 2.153 1.053
H2 0.915 -1.423 -2.642
O3 -0.753 -0.569 2.253
H4 1.410 0.251 0.347
O5 -1.140 -0.427 -1.333
H6 2.058 -1.140 -1.312
C7 1.033 -1.401 -1.563
C8 -0.412 1.246 0.684
H9 0.815 -2.397 -1.180
C10 -1.004 0.520 1.878
C11 0.024 -0.444 -0.989
Br12 -2.283 1.661 2.822
H13 -1.237 1.533 0.035
N14 0.507 0.435 -0.052

Bonds of each atom but hydrogen, with their lengths:
O3: C10 1.179
O5: C11 1.214
C7: H2 1.086, H6 1.087, H9 1.089, C11 1.504
C8: H1 1.089, C10 1.518, H13 1.088, N14 1.430
C10: O3 1.179, C8 1.518, Br12 1.957
C11: O5 1.214, C7 1.504, N14 1.373
Br12: C10 1.957
N14: H4 1.004, C8 1.430, C11 1.373

Double bonds: O3=C10, O5=C11

SMILES: CC(=O)NCC(=O)Br

Atoms in the order of the SMILES: C7, C11, O5, N14, C8, C10, O3, Br12


atom x y z
C1 -1.990 1.313 -0.450
H2 2.068 2.417 0.356
Si3 0.700 0.377 0.133
H4 2.837 -0.153 -0.993
C5 -1.124 0.093 -0.237
C6 -1.688 -1.122 -0.317
H7 -2.755 -1.178 -0.533
H8 0.526 0.149 2.590
H9 1.691 -1.472 -1.232
H10 -3.023 1.030 -0.657
H11 -1.478 -3.004 0.682
H12 -1.984 1.962 0.426
C13 1.788 -0.388 -1.186
H14 -1.629 1.915 -1.285
C15 -1.018 -2.449 -0.138
H16 2.196 -0.044 2.057
H17 0.044 -2.358 0.075
C18 1.159 -0.292 1.819
H19 1.532 0.011 -2.168
H20 0.788 2.675 -0.826
H21 1.052 -1.374 1.883
C22 1.016 2.221 0.139
H23 0.421 2.732 0.897
H24 -1.131 -3.060 -1.035

Bonds of each atom but hydrogen, with their lengths:
C1: C5 1.511, H10 1.091, H12 1.090, H14 1.091
Si3: C5 1.883, C13 1.873, C18 1.871, C22 1.871
C5: C1 1.511, Si3 1.883, C6 1.342
C6: C5 1.342, H7 1.090, C15 1.497
C13: Si3 1.873, H4 1.092, H9 1.089, H19 1.090
C15: C6 1.497, H11 1.092, H17 1.087, H24 1.091
C18: Si3 1.871, H8 1.091, H16 1.092, H21 1.089
C22: H2 1.092, Si3 1.871, H20 1.091, H23 1.091

Double bond: C5=C6

C6=C5 Z: C15 and Si3 on the same side

SMILES: C/C=C(/C)[Si](C)(C)C

Atoms in the order of the SMILES: C15, C6, C5, C1, Si3, C22, C13, C18


atom x y z
F1 2.377 -0.505 -2.409
H2 -0.879 -0.593 1.222
H3 0.871 0.874 -0.789
C4 1.338 -1.408 -2.196
H5 0.671 0.221 1.563
C6 -1.380 1.682 2.338
H7 -1.900 2.635 2.336
H8 1.674 -1.409 -0.090
O9 -0.896 1.461 1.032
H10 1.734 -2.405 -2.382
C11 0.838 -1.271 -0.779
H12 -2.075 0.892 2.638
H13 0.109 -2.062 -0.591
H14 -1.461 0.915 -1.076
C15 0.178 0.068 -0.528
C16 -0.217 0.229 0.921
H17 0.553 -1.182 -2.913
H18 -0.559 1.721 3.059
O19 -0.973 0.135 -1.355

Bonds of each atom but hydrogen, with their lengths:
F1: C4 1.393
C4: F1 1.393, H10 1.089, C11 1.509, H17 1.087
C6: H7 1.086, O9 1.410, H12 1.094, H18 1.093
O9: C6 1.410, C16 1.411
C11: C4 1.509, H8 1.092, H13 1.092, C15 1.514
C15: H3 1.095, C11 1.514, C16 1.510, O19 1.419
C16: H2 1.098, H5 1.096, O9 1.411, C15 1.510
O19: H14 0.961, C15 1.419

C15 [C@H]: H3, O19, C11 anticlockwise seen from C16

SMILES: COC[C@H](O)CCF

Atoms in the order of the SMILES: C6, O9, C16, C15, O19, C11, C4, F1


atom x y z
H1 0.017 0.525 2.097
C2 0.187 -4.542 0.311
C3 0.718 0.840 0.059
C4 -0.433 1.623 -0.398
C5 0.742 -3.473 0.323
H6 2.463 -2.320 0.558
C7 1.400 -2.167 0.357
C8 -1.752 1.424 -0.074
H9 -0.298 -5.485 0.286
C10 1.910 0.883 -0.559
C11 0.803 -1.273 1.410
H12 2.060 1.472 -1.453
C13 0.496 0.020 1.266
H14 -3.698 2.351 -0.581
H15 2.756 0.340 -0.166
H16 1.332 -1.693 -0.622
H17 -2.077 0.628 0.579
H18 0.588 -1.748 2.359
S19 -0.267 2.964 -1.469
C20 -1.956 3.239 -1.494
C21 -2.626 2.347 -0.706
H22 -2.362 4.044 -2.081

Bonds of each atom but hydrogen, with their lengths:
C2: C5 1.205, H9 1.061
C3: C4 1.465, C10 1.343, C13 1.476
C4: C3 1.465, C8 1.373, S19 1.724
C5: C2 1.205, C7 1.463
C7: C5 1.463, H6 1.093, C11 1.505, H16 1.090
C8: C4 1.373, H17 1.080, C21 1.420
C10: C3 1.343, H12 1.081, H15 1.079
C11: C7 1.505, C13 1.337, H18 1.083
C13: H1 1.084, C3 1.476, C11 1.337
S19: C4 1.724, C20 1.711
C20: S19 1.711, C21 1.366, H22 1.076
C21: C8 1.420, H14 1.079, C20 1.366

Double bonds: C3=C10, C11=C13
Triple bond: C2#C5
Aromatic bonds: C4:C8, C4:S19, C8:C21, S19:C20, C20:C21

C11=C13 Z: C7 and C3 on the same side

SMILES: C#CC/C=C\C(=C)c1cccs1

Atoms in the order of the SMILES: C2, C5, C7, C11, C13, C3, C10, C4, C8, C21, C20, S19


atom x y z
H1 1.458 2.880 -1.387
H2 0.850 -1.341 2.013
C3 -1.036 -2.008 -0.391
C4 0.303 1.442 -0.372
H5 -0.246 3.297 -1.191
H6 0.849 3.393 0.189
N7 -0.981 -3.150 0.340
N8 -0.208 -2.958 1.372
N9 0.231 -1.695 1.306
C10 -0.257 -1.050 0.217
C11 0.046 0.295 -0.096
H12 -1.616 -1.933 -1.292
C13 0.608 2.827 -0.709

Bonds of each atom but hydrogen, with their lengths:
C3: N7 1.357, C10 1.376, H12 1.074
C4: C11 1.207, C13 1.458
N7: C3 1.357, N8 1.304
N8: N7 1.304, N9 1.339
N9: H2 1.004, N8 1.339, C10 1.356
C10: C3 1.376, N9 1.356, C11 1.414
C11: C4 1.207, C10 1.414
C13: H1 1.089, C4 1.458, H5 1.087, H6 1.089

Triple bond: C4#C11
Aromatic bonds: C3:N7, C3:C10, N7:N8, N8:N9, N9:C10

SMILES: CC#Cc1cnn[nH]1

Atoms in the order of the SMILES: C13, C4, C11, C10, C3, N7, N8, N9